## Calculated electron affinities of radicals (isolated molecules, 298.15 K, from a machine-learned potential, ±0.02 eV)

| radical | anion | electron affinity (eV) |
| --- | --- | --- |
| COCC#CCC[NH] | COCC#CCC[NH-] | 1.030 |
| CS(=O)(=O)CC#CC[NH] | CS(=O)(=O)CC#CC[NH-] | 1.627 |
| COCC#C[CH]C=O | COCC#C[CH-]C=O | 2.218 |
| CS(=O)(=O)[CH]C#CCN | CS(=O)(=O)[CH-]C#CCN | 2.387 |
| [CH2]S(=O)(=O)CC#CCN | [CH2-]S(=O)(=O)CC#CCN | 2.470 |
| [CH2]S(=O)(=O)CC#CCF | [CH2-]S(=O)(=O)CC#CCF | 2.559 |
| CS(=O)(=O)[CH]C#CCF | CS(=O)(=O)[CH-]C#CCF | 2.704 |